**Conformers of N[C@H](CCO[C@H](O)c1ccnc(Br)n1)[N+](=O)[O-], calculated (isolated molecules, atoms numbered as in the SMILES, hydrogens last, ±0.1 kcal/mol)**

conformer	shape	energy above the lowest (kcal/mol)
1	H18-N1-C2-C3 54°; N1-C2-C3-C4 -79°; C2-C3-C4-O5 54°; C3-C4-O5-C6 -166°; C4-O5-C6-O7 -69°; hydrogen bond N1-H···O5 2.17 Å; hydrogen bond O7-H···N14 2.08 Å	0.00
2	H18-N1-C2-C3 60°; N1-C2-C3-C4 -179°; C2-C3-C4-O5 -59°; C3-C4-O5-C6 -174°; C4-O5-C6-O7 60°; hydrogen bond O7-H···N14 1.97 Å	1.28
3	H18-N1-C2-C3 62°; N1-C2-C3-C4 -178°; C2-C3-C4-O5 -59°; C3-C4-O5-C6 168°; C4-O5-C6-O7 -60°	2.51
4	H18-N1-C2-C3 61°; N1-C2-C3-C4 -174°; C2-C3-C4-O5 -53°; C3-C4-O5-C6 148°; C4-O5-C6-O7 -135°; hydrogen bond O7-H···O16 2.16 Å	2.69
5	H18-N1-C2-C3 59°; N1-C2-C3-C4 65°; C2-C3-C4-O5 60°; C3-C4-O5-C6 -179°; C4-O5-C6-O7 -66°; hydrogen bond O7-H···N14 2.08 Å	3.46